Computed electron affinities of radicals (isolated molecules, 298.15 K, from a machine-learned potential, ±0.02 eV)

radical: anion; electron affinity (eV)
[CH2]C(=O)c1ccc(OC)cn1: [CH2-]C(=O)c1ccc(OC)cn1; 1.935
[NH]C(=O)COc1cccc(C(F)(F)F)c1: [NH-]C(=O)COc1cccc(C(F)(F)F)c1; 3.460
NC(=O)[CH]Oc1cccc(C(F)(F)F)c1: NC(=O)[CH-]Oc1cccc(C(F)(F)F)c1; 1.834
[O]Nc1ncccn1: [O-]Nc1ncccn1; 1.455
O[N]c1ncccn1: O[N-]c1ncccn1; 2.085
N#Cc1ccncc1[S]: N#Cc1ccncc1[S-]; 3.203
CC(=O)OOC(=O)[CH]P(C)C: CC(=O)OOC(=O)[CH-]P(C)C; 2.540